Enthalpies of isomers of C10H17N (computed, isolated molecules, 298.15 K, ±0.9 kJ/mol)

isomer: ΔH relative to the lowest isomer listed (kJ/mol)
- C1CC[C@]23CC[C@@H]2NC[C@@H]3C1: 116.1
- C1CC[C@]23CC[C@@H]2NC[C@H]3C1: 230.9
- C1CC[C@]23CC[C@H]2NC[C@H]3C1: 7.8
- C1CC[C@]23CC[C@H]2NC[C@@H]3C1: 0.0